Geometry (calculated, isolated molecules, Å, at the energy minimum):

21
C9H9NO2
C -0.175 0.247 0.945
C -1.420 0.965 0.845
H 3.503 -2.083 -0.880
C 2.096 -1.269 0.334
C 0.762 -0.016 1.947
H -3.672 1.852 -0.498
C 1.171 -1.019 -0.676
O -2.661 2.262 -2.199
H -1.934 1.513 1.616
C -1.834 0.832 -0.434
C 0.062 -0.267 -0.331
H -3.557 0.487 -1.616
C -3.011 1.331 -1.186
O -0.947 0.080 -1.179
H 2.613 -0.986 2.400
H -2.014 1.840 -2.769
H 0.624 0.358 2.951
N 3.214 -2.073 0.084
H 1.307 -1.400 -1.678
H 3.994 -1.885 0.691
C 1.881 -0.768 1.633
SMILES: Nc1ccc2cc(CO)oc2c1

19
C5H10O2S2
C -0.898 -0.492 0.985
C -3.192 -0.809 -0.427
C 3.163 0.209 -0.040
C 2.021 1.011 0.396
S -1.587 -1.595 -0.292
H 0.715 0.319 -1.168
H 3.111 -0.304 -0.991
H 4.153 0.447 0.326
H -3.044 0.241 -0.674
S -0.732 1.230 0.503
O -0.877 -1.309 -1.563
H -3.715 -1.321 -1.230
H 0.839 2.080 -1.018
H 2.197 1.820 1.097
O 2.260 -0.286 0.955
H 0.075 -0.904 1.244
H -3.733 -0.928 0.510
H -1.559 -0.551 1.850
C 0.802 1.142 -0.463
SMILES: C[S@@](=O)CSC[C@@H]1CO1

19
C5H10O2S2
H 2.295 -0.172 1.663
C -1.031 0.967 -1.740
C 0.470 -1.453 0.004
H 2.109 -1.006 3.230
H -0.961 2.738 -0.436
O 0.312 1.362 -1.433
H -2.773 0.029 -0.952
H 0.962 -0.533 -0.310
C -1.705 0.084 -0.737
H -0.647 3.089 -2.215
H 2.623 -1.935 1.798
H -1.567 0.454 0.277
O -0.452 -0.190 2.156
S 0.282 -1.432 1.807
S -1.124 -1.633 -0.806
C 2.015 -1.104 2.151
C -0.715 2.359 -1.420
H -1.170 0.698 -2.782
H 1.076 -2.322 -0.254
SMILES: C[S@@](=O)CSC[C@H]1CO1